# Effects of one substituent (computed, isolated molecules, 298.15 K, machine-learned potential, ±0.02 eV)

## Bond dissociation enthalpy

{"substituent": "phenyl", "molecule": "COc1ccc2cc(-c3ccccc3)oc2c1", "product": "COc1ccc2[c]c(-c3ccccc3)oc2c1 + [H]", "bond_dissociation_enthalpy_ev": 5.189}
{"substituent": "isopropyl", "molecule": "COc1ccc2cc(C(C)C)oc2c1", "product": "COc1ccc2[c]c(C(C)C)oc2c1 + [H]", "bond_dissociation_enthalpy_ev": 5.196}
{"substituent": "ethyl", "molecule": "CCc1cc2ccc(OC)cc2o1", "product": "CCc1[c]c2ccc(OC)cc2o1 + [H]", "bond_dissociation_enthalpy_ev": 5.199}
{"substituent": "formyl", "molecule": "COc1ccc2cc(C=O)oc2c1", "product": "COc1ccc2[c]c(C=O)oc2c1 + [H]", "bond_dissociation_enthalpy_ev": 5.225}
{"substituent": "hydroxy", "molecule": "COc1ccc2cc(O)oc2c1", "product": "COc1ccc2[c]c(O)oc2c1 + [H]", "bond_dissociation_enthalpy_ev": 5.284}

{"substituent": "benzyl", "molecule": "COC(=O)C1CC(=O)N(Cc2ccccc2)C1", "product": "COC(=O)C1[CH]N(Cc2ccccc2)C(=O)C1 + [H]", "bond_dissociation_enthalpy_ev": 4.019}
{"substituent": "hydroxy", "molecule": "COC(=O)C1CC(=O)N(O)C1", "product": "COC(=O)C1[CH]N(O)C(=O)C1 + [H]", "bond_dissociation_enthalpy_ev": 4.048}
{"substituent": "methylthio", "molecule": "COC(=O)C1CC(=O)N(SC)C1", "product": "COC(=O)C1[CH]N(SC)C(=O)C1 + [H]", "bond_dissociation_enthalpy_ev": 4.059}
{"substituent": "methoxycarbonyl", "molecule": "COC(=O)C1CC(=O)N(C(=O)OC)C1", "product": "COC(=O)C1[CH]N(C(=O)OC)C(=O)C1 + [H]", "bond_dissociation_enthalpy_ev": 4.121}
{"substituent": "methylsulfonyl", "molecule": "COC(=O)C1CC(=O)N(S(C)(=O)=O)C1", "product": "COC(=O)C1[CH]N(S(C)(=O)=O)C(=O)C1 + [H]", "bond_dissociation_enthalpy_ev": 4.123}

## Deprotonation enthalpy

{"substituent": "acetyl", "molecule": "CC(=O)OCOC(=O)C(O)C(C)=O", "product": "CC(=O)OCOC(=O)[C-](O)C(C)=O", "deprotonation_enthalpy_ev": 14.548}
{"substituent": "methylsulfonyl", "molecule": "CC(=O)OCOC(=O)C(O)S(C)(=O)=O", "product": "CC(=O)OCOC(=O)[C-](O)S(C)(=O)=O", "deprotonation_enthalpy_ev": 14.847}
{"substituent": "methoxycarbonyl", "molecule": "COC(=O)C(O)C(=O)OCOC(C)=O", "product": "COC(=O)[C-](O)C(=O)OCOC(C)=O", "deprotonation_enthalpy_ev": 14.856}
{"substituent": "phenyl", "molecule": "CC(=O)OCOC(=O)C(O)c1ccccc1", "product": "CC(=O)OCOC(=O)[C-](O)c1ccccc1", "deprotonation_enthalpy_ev": 15.090}
{"substituent": "acetamido", "molecule": "CC(=O)NC(O)C(=O)OCOC(C)=O", "product": "CC(=O)N[C-](O)C(=O)OCOC(C)=O", "deprotonation_enthalpy_ev": 15.493}